Computed enthalpies of homolysis (gas phase, 298.15 K, some bonds left out, machine-learned potential, ±2 kJ/mol)

OB(O)c1cccc(Br)c1:

bond	radicals formed	enthalpy of homolysis (kJ/mol)
C-Br	OB(O)c1c[c]ccc1 + bromine atom ([Br])	342.9
C-H	OB(O)c1[c]ccc(Br)c1 + hydrogen atom ([H])	464.6
C-H	OB(O)c1[c]c(Br)ccc1 + hydrogen atom ([H])	466.9
C-H	OB(O)c1c[c]cc(Br)c1 + hydrogen atom ([H])	471.0
C-H	OB(O)c1cc[c]c(Br)c1 + hydrogen atom ([H])	476.5
O-H	[O]B(O)c1cccc(Br)c1 + hydrogen atom ([H])	482.5
C-B	O[B]O + Brc1c[c]ccc1	491.5
B-O	hydroxyl radical ([OH]) + O[B]c1cccc(Br)c1	620.9

C#CCC(=O)NCOC:

bond	radicals formed	enthalpy of homolysis (kJ/mol)
C-C	C#C[CH2] + COCN[C]=O	322.4
C-O	C#CCC(=O)N[CH2] + methoxy radical (C[O])	344.9
C-O	C#CCC(=O)NC[O] + methyl radical ([CH3])	354.1
C-H	C#C[CH]C(=O)NCOC + hydrogen atom ([H])	362.5
C-H	C#CCC(=O)N[CH]OC + hydrogen atom ([H])	395.7
C-H	C#CCC(=O)NCO[CH2] + hydrogen atom ([H])	405.2
C-N	C#CCC([NH])=O + [CH2]OC	413.7
C-N	C#CC[C]=O + COC[NH]	419.0
N-H	C#CCC(=O)[N]COC + hydrogen atom ([H])	464.1
C-C	[C]#C + [CH2]C(=O)NCOC	510.3
C-H	[C]#CCC(=O)NCOC + hydrogen atom ([H])	559.4

COC1COC(Cc2ccccc2)C1:

bond	radicals formed	enthalpy of homolysis (kJ/mol)
C-C	COC1C[CH]OC1 + benzyl radical ([CH2]c1ccccc1)	314.9
C-O	methyl radical ([CH3]) + [O]C1COC(Cc2ccccc2)C1	349.6
C-O	methoxy radical (C[O]) + [CH]1COC(Cc2ccccc2)C1	356.1
C-H	COC1COC([CH]c2ccccc2)C1 + hydrogen atom ([H])	377.4
C-H	COC1[CH]OC(Cc2ccccc2)C1 + hydrogen atom ([H])	388.9
C-H	COC1CO[C](Cc2ccccc2)C1 + hydrogen atom ([H])	391.4
C-H	[CH2]OC1COC(Cc2ccccc2)C1 + hydrogen atom ([H])	400.1
C-H	CO[C]1COC(Cc2ccccc2)C1 + hydrogen atom ([H])	402.9
C-H	COC1[CH]C(Cc2ccccc2)OC1 + hydrogen atom ([H])	418.9
C-C	[CH2]C1CC(OC)CO1 + phenyl radical ([c]1ccccc1)	435.6
C-H	COC1COC(Cc2[c]cccc2)C1 + hydrogen atom ([H])	469.7
C-H	COC1COC(Cc2c[c]ccc2)C1 + hydrogen atom ([H])	470.1
C-H	COC1COC(Cc2cc[c]cc2)C1 + hydrogen atom ([H])	471.8

C=C(CC(C)(CC#N)N(N)c1cc(C(=O)OCBr)on1)SC:

bond	radicals formed	enthalpy of homolysis (kJ/mol)
C-N	C=C(C[C](C)CC#N)SC + N[N]c1cc(C(=O)OCBr)on1	233.6
N-N	C=C(CC(C)(CC#N)[N]c1cc(C(=O)OCBr)on1)SC + amino radical ([NH2])	237.6
C-Br	[CH2]OC(=O)c1cc(N(N)C(C)(CC#N)CC(=C)SC)no1 + bromine atom ([Br])	281.7
C-S	C=C([S])CC(C)(CC#N)N(N)c1cc(C(=O)OCBr)on1 + methyl radical ([CH3])	289.3
C-C	[CH2]C(=C)SC + C[C](CC#N)N(N)c1cc(C(=O)OCBr)on1	296.5
C-C	C=C(C[C](C)N(N)c1cc(C(=O)OCBr)on1)SC + [CH2]C#N	314.8
C-C	C=C(C[C](CC#N)N(N)c1cc(C(=O)OCBr)on1)SC + methyl radical ([CH3])	342.2
C-S	C=[C]CC(C)(CC#N)N(N)c1cc(C(=O)OCBr)on1 + C[S]	346.2
N-H	C=C(CC(C)(CC#N)N([NH])c1cc(C(=O)OCBr)on1)SC + hydrogen atom ([H])	348.4
C-N	C=C(CC(C)(CC#N)[N]N)SC + O=C(OCBr)c1c[c]no1	365.5
C-O	C=C(CC(C)(CC#N)N(N)c1cc(C([O])=O)on1)SC + [CH2]Br	370.3
C-H	C=C([CH]C(C)(CC#N)N(N)c1cc(C(=O)OCBr)on1)SC + hydrogen atom ([H])	380.9
C-C	C=[C]SC + [CH2]C(C)(CC#N)N(N)c1cc(C(=O)OCBr)on1	390.9
C-H	[CH2]SC(=C)CC(C)(CC#N)N(N)c1cc(C(=O)OCBr)on1 + hydrogen atom ([H])	396.2
C-H	C=C(CC(C)([CH]C#N)N(N)c1cc(C(=O)OCBr)on1)SC + hydrogen atom ([H])	397.7
C-O	C=C(CC(C)(CC#N)N(N)c1cc([C]=O)on1)SC + [O]CBr	404.2
C-H	C=C(CC(C)(CC#N)N(N)c1cc(C(=O)O[CH]Br)on1)SC + hydrogen atom ([H])	418.3
C-H	[CH2]C(CC#N)(CC(=C)SC)N(N)c1cc(C(=O)OCBr)on1 + hydrogen atom ([H])	424.8
C-C	C=C(CC(C)(CC#N)N(N)c1c[c]on1)SC + O=[C]OCBr	459.3
C-H	[CH]=C(CC(C)(CC#N)N(N)c1cc(C(=O)OCBr)on1)SC + hydrogen atom ([H])	468.8
C-H	C=C(CC(C)(CC#N)N(N)c1[c]c(C(=O)OCBr)on1)SC + hydrogen atom ([H])	501.1

C=Cc1ccnc(C(F)(F)F)n1:

bond	radicals formed	enthalpy of homolysis (kJ/mol)
C-C	C=Cc1ccn[c]n1 + F[C](F)F	432.5
C-H	C=[C]c1ccnc(C(F)(F)F)n1 + hydrogen atom ([H])	448.6
C-H	C=Cc1c[c]nc(C(F)(F)F)n1 + hydrogen atom ([H])	451.4
C-H	[CH]=Cc1ccnc(C(F)(F)F)n1 + hydrogen atom ([H])	468.1
C-C	vinyl radical ([CH]=C) + FC(F)(F)c1n[c]ccn1	477.0
C-H	C=Cc1[c]cnc(C(F)(F)F)n1 + hydrogen atom ([H])	480.4
C-F	C=Cc1ccnc([C](F)F)n1 + fluorine atom ([F])	494.0

NCc1cc(S)nc(Cc2ccccc2)n1:

bond	radicals formed	enthalpy of homolysis (kJ/mol)
C-H	N[CH]c1cc(S)nc(Cc2ccccc2)n1 + hydrogen atom ([H])	316.9
C-N	amino radical ([NH2]) + [CH2]c1cc(S)nc(Cc2ccccc2)n1	319.0
C-H	NCc1cc(S)nc([CH]c2ccccc2)n1 + hydrogen atom ([H])	349.7
C-S	NCc1c[c]nc(Cc2ccccc2)n1 + sulfanyl radical ([SH])	357.2
S-H	NCc1cc([S])nc(Cc2ccccc2)n1 + hydrogen atom ([H])	372.9
C-C	NCc1cc(S)n[c]n1 + benzyl radical ([CH2]c1ccccc1)	376.2
C-C	[CH2]N + Sc1c[c]nc(Cc2ccccc2)n1	389.6
C-C	[CH2]c1nc(S)cc(CN)n1 + phenyl radical ([c]1ccccc1)	391.8
N-H	[NH]Cc1cc(S)nc(Cc2ccccc2)n1 + hydrogen atom ([H])	417.2
C-H	NCc1cc(S)nc(Cc2c[c]ccc2)n1 + hydrogen atom ([H])	470.9
C-H	NCc1cc(S)nc(Cc2cc[c]cc2)n1 + hydrogen atom ([H])	472.3
C-H	NCc1cc(S)nc(Cc2[c]cccc2)n1 + hydrogen atom ([H])	473.1
C-H	NCc1[c]c(S)nc(Cc2ccccc2)n1 + hydrogen atom ([H])	480.0

NN1CC(F)CC1=O:

bond	radicals formed	enthalpy of homolysis (kJ/mol)
N-N	amino radical ([NH2]) + O=C1CC(F)C[N]1	319.1
N-H	[NH]N1CC(F)CC1=O + hydrogen atom ([H])	346.1
C-H	NN1[CH]C(F)CC1=O + hydrogen atom ([H])	386.4
C-H	NN1CC(F)[CH]C1=O + hydrogen atom ([H])	407.1
C-H	NN1C[C](F)CC1=O + hydrogen atom ([H])	419.7
C-F	NN1C[CH]CC1=O + fluorine atom ([F])	470.1

CN1CCN(Br)CC1:

bond	radicals formed	enthalpy of homolysis (kJ/mol)
Br-N	CN1CC[N]CC1 + bromine atom ([Br])	198.8
C-N	methyl radical ([CH3]) + BrN1CC[N]CC1	333.9
C-H	CN1[CH]CN(Br)CC1 + hydrogen atom ([H])	383.2
C-H	[CH2]N1CCN(Br)CC1 + hydrogen atom ([H])	384.7